**Conformers of C[C@](N)(O)S, computed (isolated molecules, atoms numbered as in the SMILES, hydrogens last, from a machine-learned potential, ±0.1 kcal/mol)**

conformer: shape, ΔE (kcal/mol)
- 1: C1-C2-N3-H9 -52°; C1-C2-O4-H11 171°; C1-C2-S5-H12 -170°, 0.00
- 2: C1-C2-N3-H9 -62°; C1-C2-O4-H11 -55°; C1-C2-S5-H12 -57°, 0.32
- 3: C1-C2-N3-H9 51°; C1-C2-O4-H11 75°; C1-C2-S5-H12 68°, 0.70
- 4: C1-C2-N3-H9 -51°; C1-C2-O4-H11 46°; C1-C2-S5-H12 80°, 2.19